Computed bonds broken and formed (isolated molecules, 298.15 K, bond dissociation enthalpies in kJ/mol, ±2 kJ/mol)

CC(CC=O)C(N)=O + F -> CC(F)C(N)=O + CC=O; broken C-C in CC(CC=O)C(N)=O 325, F-H in F 570; formed C-F in CC(F)C(N)=O 455, C-H in CC=O 399; ΔH 895 - 854 = 41 kJ/mol

CC(CC=O)C1CCC1 + N -> CC(N)C1CCC1 + CC=O; broken C-C in CC(CC=O)C1CCC1 341, N-H in N 449; formed C-N in CC(N)C1CCC1 360, C-H in CC=O 399; ΔH 790 - 759 = 31 kJ/mol